# Isomers, computed (gas phase, 298.15 K)

## C6H8ClN (±0.8 kJ/mol)

| isomer | ΔH relative to the lowest isomer listed (kJ/mol) |
| --- | --- |
| C#CC/C(CCl)=N\C | 0.0 |
| C#CC/C(CCl)=N/C | 2.6 |

## C10H8F2O2 (±3 kJ/mol)

| isomer | ΔH relative to the lowest isomer listed (kJ/mol) |
| --- | --- |
| O=C1OC[C@H](c2ccc(F)cc2)[C@H]1F | 0.0 |
| O=C=C(COc1ccccc1)C(F)F | 116.8 |
| O=C=C(CC(F)F)Oc1ccccc1 | 141.6 |